Conformers (calculated, gas phase, atoms numbered as in the SMILES, hydrogens last, from a machine-learned potential, ±0.1 kcal/mol)

OCC[C@H]1c2cn[nH]c2[C@@H]2SCC[C@H]12:

conformer	shape	energy above the lowest (kcal/mol)
1	H15-O1-C2-C3 -178°; O1-C2-C3-C4 61°; C2-C3-C4-C5 66°	0.00
2	H15-O1-C2-C3 -174°; O1-C2-C3-C4 -58°; C2-C3-C4-C5 -179°	0.03
3	H15-O1-C2-C3 -178°; O1-C2-C3-C4 60°; C2-C3-C4-C5 63°	0.10
4	H15-O1-C2-C3 -177°; O1-C2-C3-C4 -69°; C2-C3-C4-C5 -50°	0.48
5	H15-O1-C2-C3 67°; O1-C2-C3-C4 59°; C2-C3-C4-C5 64°	0.61

OCC[C@H]1c2cnncc2NCC[C@H]1C(F)(F)F:

conformer	shape	energy above the lowest (kcal/mol)
1	H19-O1-C2-C3 68°; O1-C2-C3-C4 56°; C2-C3-C4-C5 65°; C13-C14-C15-F16 177°	0.00
2	H19-O1-C2-C3 68°; O1-C2-C3-C4 55°; C2-C3-C4-C5 62°; C13-C14-C15-F16 -57°	1.16
3	H19-O1-C2-C3 79°; O1-C2-C3-C4 -84°; C2-C3-C4-C5 61°; C13-C14-C15-F16 -65°	1.55
4	H19-O1-C2-C3 -172°; O1-C2-C3-C4 -49°; C2-C3-C4-C5 175°; C13-C14-C15-F16 -173°	3.05
5	H19-O1-C2-C3 -69°; O1-C2-C3-C4 -178°; C2-C3-C4-C5 106°; C13-C14-C15-F16 -173°	3.29

OCC/C=C/[C@]12CCCCC[C@H]1[C@H](/C=C/c1ccsn1)C2:

conformer	shape	energy above the lowest (kcal/mol)
1	H22-O1-C2-C3 -67°; O1-C2-C3-C4 -52°; C2-C3-C4-C5 131°; C4-C5-C6-C7 -66°; C12-C13-C14-C15 -98°; hydrogen bond O1-H···N20 2.01 Å	0.00
2	H22-O1-C2-C3 -133°; O1-C2-C3-C4 69°; C2-C3-C4-C5 -105°; C4-C5-C6-C7 113°; C12-C13-C14-C15 119°; hydrogen bond O1-H···N20 1.96 Å	1.61
3	H22-O1-C2-C3 -48°; O1-C2-C3-C4 63°; C2-C3-C4-C5 -104°; C4-C5-C6-C7 -101°; C12-C13-C14-C15 -116°	1.86
4	H22-O1-C2-C3 -51°; O1-C2-C3-C4 65°; C2-C3-C4-C5 15°; C4-C5-C6-C7 124°; C12-C13-C14-C15 124°	1.89
5	H22-O1-C2-C3 -177°; O1-C2-C3-C4 66°; C2-C3-C4-C5 -111°; C4-C5-C6-C7 -98°; C12-C13-C14-C15 124°	2.88

OCC/C=C/[C@]12CCCCC[C@H]1[C@@H](/C=C/c1ccsn1)C2:

conformer	shape	energy above the lowest (kcal/mol)
1	H22-O1-C2-C3 -48°; O1-C2-C3-C4 63°; C2-C3-C4-C5 -106°; C4-C5-C6-C7 -124°; C12-C13-C14-C15 -122°	0.00
2	H22-O1-C2-C3 -52°; O1-C2-C3-C4 -57°; C2-C3-C4-C5 121°; C4-C5-C6-C7 -127°; C12-C13-C14-C15 -123°	1.61
3	H22-O1-C2-C3 -179°; O1-C2-C3-C4 66°; C2-C3-C4-C5 -116°; C4-C5-C6-C7 -123°; C12-C13-C14-C15 -123°	1.68
4	H22-O1-C2-C3 57°; O1-C2-C3-C4 65°; C2-C3-C4-C5 -3°; C4-C5-C6-C7 -126°; C12-C13-C14-C15 -123°	2.07
5	H22-O1-C2-C3 -48°; O1-C2-C3-C4 64°; C2-C3-C4-C5 -108°; C4-C5-C6-C7 -54°; C12-C13-C14-C15 -120°	2.47